## Enthalpies of isomers (calculated, gas phase, 298.15 K)

### C8H10N4O (±0.6 kcal/mol)

isomer	relative enthalpy (kcal/mol)
C#C[C@H]1c2[nH]nnc2NC[C@@H]1OC	98.6
Cc1ncc2onnc2c1N(C)C	71.3
O=C(NC1CNC1)c1ccnnc1	65.9
Cc1c2ncnnc2c(CO)n1C	57.5
c1nnc2c(n1)OC[C@H]1NCC[C@@H]21	51.3
CC(=O)N[C@H]1Cc2cnncc2N1	31.9
COc1ncc2nc[nH]c2c1CN	19.4
NC(=O)[C@H]1c2cccnc2N[C@@H]1N	0.0

### C8H15NO (±0.5 kcal/mol)

isomer	relative enthalpy (kcal/mol)
COC/C(=C\CN)C1CC1	63.4
C#CCC[C@H](CN)CCO	57.1
CC(C)C(=O)[C@H]1CCCN1	16.0
CC(C)N1CCCCC1=O	0.0

### C11H17FN4O3S (±0.3 kcal/mol)

isomer	relative enthalpy (kcal/mol)
CCN(C1(F)CCCC1)S(=O)(=O)c1c[nH]nc1/C=N\O	0.4
CCN(C1(F)CCCC1)S(=O)(=O)c1c[nH]nc1/C=N/O	0.0

### C3H4N2O (±0.16 kcal/mol)

isomer	relative enthalpy (kcal/mol)
C/C(C#N)=N/O	0.1
C/C(C#N)=N\O	0.0